Calculated positions (Å) and forces (eV/Å, ±0.009), distorted molecules. Atoms in the order of the SMILES, hydrogens last

**CC(=O)/N=C\C=C\C(N)=O**

Energy above the relaxed shape: 7.434 eV

{"atoms": ["C", "C", "O", "N", "C", "C", "C", "C", "N", "O", "H", "H", "H", "H", "H", "H", "H", "H"],
 "positions": [[2.097, 1.667, 2.063], [1.144, 1.909, 0.745], [1.681, 2.597, -0.197], [0.021, 2.157, 1.05], [-0.662, 1.275, 0.521], [-0.444, 0.025, -0.288], [-1.28, -0.836, -0.726], [-0.684, -2.116, -1.54], [-1.584, -2.938, -2.026], [0.316, -2.222, -1.704], [3.137, 1.697, 1.953], [1.742, 2.253, 2.952], [1.714, 0.587, 2.347], [-1.833, 1.296, 0.532], [0.734, -0.072, -0.571], [-2.249, -0.801, -0.643], [-1.391, -3.633, -2.512], [-2.61, -2.699, -1.988]],
 "forces": [[-4.127, -3.351, 0.318], [18.193, 5.515, -1.305], [-0.794, -3.025, 0.99], [-10.933, 0.896, 2.772], [-9.153, -3.551, -2.068], [7.345, 3.293, 0.909], [2.771, -3.572, -2.193], [-24.909, 5.802, 5.184], [-8.339, 6.368, 4.655], [28.842, -2.731, -3.983], [1.235, 0.074, -0.647], [0.201, -0.077, -1.304], [1.319, 1.623, -0.14], [1.768, 0.794, 0.763], [-2.787, -0.463, 0.523], [-5.26, 0.476, 0.819], [2.636, -7.608, -5.364], [1.991, -0.465, 0.073]]}

**C=C(C)C[C@H](Cl)CN**

Energy above the relaxed shape: 2.419 eV

{"atoms": ["C", "C", "C", "C", "C", "Cl", "C", "N", "H", "H", "H", "H", "H", "H", "H", "H", "H", "H", "H", "H"],
 "positions": [[-1.418, -0.247, -1.763], [-1.042, -0.2, -0.397], [-1.491, -1.555, 0.337], [-0.577, 0.827, 0.426], [0.634, 0.397, 1.091], [1.316, 1.973, 2.004], [1.863, 0.082, 0.087], [2.13, 1.027, -0.924], [-1.836, -1.074, -2.227], [-1.299, 0.65, -2.232], [-0.664, -2.179, 0.809], [-2.038, -2.439, -0.243], [-2.17, -1.426, 1.201], [-1.321, 1.095, 1.25], [-0.443, 1.648, -0.223], [0.588, -0.251, 1.912], [2.654, -0.136, 0.77], [1.478, -0.939, -0.34], [2.245, 1.823, -0.482], [1.333, 1.033, -1.679]],
 "forces": [[1.925, 1.0, 5.542], [-4.779, -7.051, -4.059], [0.274, -2.196, 0.242], [-1.572, 1.766, 2.131], [4.392, 2.952, -0.733], [-0.553, -0.846, -0.329], [-3.616, -3.33, 0.888], [-2.276, -4.777, -4.256], [-0.564, -1.297, -0.541], [0.263, 2.13, -1.908], [-0.376, 1.119, -0.564], [1.084, 2.419, 0.326], [0.236, 0.647, -0.387], [0.599, -0.199, -1.254], [0.539, 1.48, -0.191], [-0.382, -1.203, 0.735], [0.983, 0.077, -0.058], [1.114, 1.656, 0.323], [0.544, 5.357, 1.884], [2.164, 0.297, 2.211]]}

**C[Si](C)(C)COS(=O)(=O)O**

Energy above the relaxed shape: 3.429 eV

{"atoms": ["C", "Si", "C", "C", "C", "O", "S", "O", "O", "O", "H", "H", "H", "H", "H", "H", "H", "H", "H", "H", "H", "H"],
 "positions": [[1.358, 1.197, -1.942], [0.125, 0.072, -1.165], [0.354, -1.649, -1.416], [-1.684, 0.711, -1.55], [0.396, 0.495, 0.949], [-0.675, -0.179, 1.432], [-0.74, -0.152, 2.869], [-0.579, 1.238, 3.426], [-1.777, -0.878, 3.434], [0.507, -0.818, 3.427], [2.424, 0.777, -1.504], [1.356, 1.048, -3.023], [1.36, 2.285, -1.63], [0.181, -1.83, -2.569], [1.367, -2.066, -1.022], [-0.5, -2.171, -0.865], [-1.847, 0.647, -2.596], [-2.279, 0.179, -0.94], [-1.699, 1.768, -1.301], [1.314, 0.074, 1.007], [0.271, 1.461, 1.188], [0.459, -1.803, 3.591]],
 "forces": [[3.006, -0.382, 1.266], [-1.404, 4.68, 2.647], [0.188, -3.375, -0.91], [4.265, 1.303, -0.789], [-0.487, -0.389, -7.403], [-1.982, -2.81, -2.72], [-0.465, 6.076, 9.875], [-0.377, -3.421, -2.72], [-2.78, -1.705, -0.745], [3.16, -2.657, 0.189], [-2.296, 0.991, -1.3], [0.287, 0.379, -0.003], [-0.362, -1.316, -0.543], [0.603, -0.054, 2.21], [-1.783, 0.614, -0.999], [1.174, 0.417, -0.772], [-0.612, -0.431, -0.876], [-2.663, -1.761, 1.689], [-0.034, 0.058, 0.222], [2.63, -1.389, 1.486], [0.32, 3.473, 0.667], [-0.385, 1.701, -0.473]]}

**N#CCCC(=O)/C=C(\O)S**

Energy above the relaxed shape: 0.469 eV

{"atoms": ["N", "C", "C", "C", "C", "O", "C", "C", "O", "S", "H", "H", "H", "H", "H", "H", "H"],
 "positions": [[-4.57, 0.753, -0.799], [-3.504, 0.898, -0.378], [-2.143, 1.05, 0.133], [-1.237, -0.058, -0.394], [0.177, 0.087, 0.116], [0.468, 1.034, 0.867], [1.141, -0.89, -0.297], [2.39, -0.878, 0.062], [2.842, 0.182, 0.939], [3.648, -1.938, -0.336], [-1.758, 2.025, -0.159], [-2.168, 1.034, 1.221], [-1.216, -0.054, -1.485], [-1.614, -1.038, -0.098], [0.856, -1.7, -0.949], [2.028, 0.745, 1.106], [4.619, -1.348, 0.369]],
 "forces": [[-0.068, -0.006, -0.023], [0.071, 0.001, 0.019], [0.024, 0.01, 0.011], [0.059, -0.011, 0.004], [-0.078, 0.638, 0.429], [-0.339, -0.282, -0.295], [-2.593, -1.185, -1.573], [3.388, 4.271, 3.981], [-0.751, -2.022, -1.644], [0.581, -1.148, -0.65], [-0.01, -0.009, 0.004], [0.002, 0.003, -0.013], [0.002, -0.007, -0.007], [-0.003, -0.03, -0.003], [-0.423, 0.006, -0.116], [0.399, -0.451, -0.204], [-0.261, 0.222, 0.083]]}

**C=C[C@H](O/C=C/CC#N)[S@](C)=O**

Energy above the relaxed shape: 3.472 eV

{"atoms": ["C", "C", "C", "O", "C", "C", "C", "C", "N", "S", "C", "O", "H", "H", "H", "H", "H", "H", "H", "H", "H", "H", "H"],
 "positions": [[-2.081, 1.5, -0.661], [-0.865, 1.233, -0.287], [0.048, 0.358, -0.946], [1.05, -0.119, -0.13], [0.802, -1.106, 0.774], [-0.354, -1.724, 0.916], [-0.681, -2.943, 1.872], [0.55, -3.339, 2.48], [1.486, -3.649, 3.054], [0.924, 1.229, -2.32], [1.431, 2.615, -1.25], [-0.115, 1.801, -3.082], [-2.782, 2.231, -0.179], [-2.387, 1.208, -1.625], [-0.493, 1.608, 0.754], [-0.414, -0.62, -1.398], [1.761, -1.396, 1.184], [-1.327, -1.444, 0.325], [-1.523, -2.638, 2.362], [-0.867, -3.765, 1.082], [2.33, 2.183, -0.483], [0.816, 3.071, -0.819], [2.268, 3.204, -1.932]],
 "forces": [[-2.167, 2.07, -0.189], [0.556, 0.982, 4.388], [0.087, -3.372, -1.772], [1.476, 0.35, 0.881], [0.649, 0.117, -0.998], [-3.373, -0.793, -0.141], [2.738, -0.074, -5.778], [-1.517, 0.224, 0.983], [1.656, -0.472, 0.617], [2.445, -0.258, 3.186], [15.808, -7.553, -6.323], [-3.185, 1.306, -3.075], [1.028, -0.925, -0.122], [-0.528, -0.67, -0.981], [-0.548, -0.586, -2.002], [0.227, 2.038, 0.18], [-0.368, -0.128, 0.53], [2.229, -0.184, 1.156], [-1.793, 0.001, 2.097], [-0.401, 1.002, 1.503], [-2.792, 0.816, -1.577], [-9.421, 6.972, 6.029], [-2.808, -0.86, 1.406]]}

**C=C[C@H](O)O/C=C/C(C)(C)C**

Energy above the relaxed shape: 1.221 eV

{"atoms": ["C", "C", "C", "O", "O", "C", "C", "C", "C", "C", "C", "H", "H", "H", "H", "H", "H", "H", "H", "H", "H", "H", "H", "H", "H", "H", "H"],
 "positions": [[2.976, 0.609, -4.063], [2.788, 0.598, -2.776], [1.748, -0.267, -2.024], [0.824, -0.701, -2.912], [1.161, 0.635, -1.049], [0.355, -0.09, -0.145], [-0.445, 0.606, 0.695], [-1.234, 0.0, 1.752], [-2.733, 0.442, 1.509], [-0.904, 0.45, 3.191], [-1.202, -1.512, 1.696], [2.376, 0.059, -4.73], [3.738, 1.312, -4.53], [3.369, 1.294, -2.11], [2.244, -1.056, -1.577], [0.324, 0.07, -3.383], [0.414, -1.169, -0.236], [-0.385, 1.729, 0.713], [-3.446, -0.021, 2.235], [-3.062, 0.015, 0.538], [-2.793, 1.473, 1.476], [0.07, 0.122, 3.418], [-1.013, 1.5, 3.235], [-1.479, 0.004, 3.897], [-0.29, -1.986, 1.925], [-1.876, -1.998, 2.476], [-1.537, -1.958, 0.788]],
 "forces": [[1.609, 1.775, -1.757], [0.199, 0.743, 3.429], [0.213, 4.751, -1.736], [-2.661, 0.252, -1.733], [-0.033, -1.882, 0.262], [-0.135, 1.889, -0.222], [2.042, 0.945, -0.614], [-2.874, -0.964, 1.206], [0.096, -3.367, -0.4], [1.354, 0.343, -2.944], [-1.813, -1.104, 1.656], [-0.481, -0.803, -0.657], [-1.073, -1.06, 0.717], [-0.493, -0.914, -0.718], [0.507, -1.901, 1.066], [1.759, -1.864, 1.617], [-0.062, 0.184, 0.134], [-0.026, -1.213, -0.357], [0.749, 0.627, -0.161], [0.245, 0.479, 0.313], [-0.352, 2.085, 0.069], [1.53, 0.113, 0.266], [0.171, 1.213, 0.341], [-2.267, -1.304, 1.797], [1.647, -0.077, 0.175], [0.446, 0.982, -0.733], [-0.295, 0.07, -1.015]]}